Calculated proton affinities (gas phase, 298.15 K, from a machine-learned potential, ±2 kJ/mol)

**COC(=O)C=Cc1cccc(-c2ccco2)c1**

| ion formed | atom | proton affinity (kJ/mol) |
| --- | --- | --- |
| COC(=[OH+])C=Cc1cccc(-c2ccco2)c1 | O | 874.0 |

**O=Cc1cc2sccc2c2ccc(C(F)F)cc12**

| ion formed | atom | proton affinity (kJ/mol) |
| --- | --- | --- |
| [OH+]=Cc1cc2sccc2c2ccc(C(F)F)cc12 | O | 871.8 |

**Fc1ncc(-c2ccccc2)cn1**

| ion formed | atom | proton affinity (kJ/mol) |
| --- | --- | --- |
| Fc1ncc(-c2ccccc2)c[nH+]1 | N | 871.9 |

**CN(C)c1cccc2cc[nH]c12**

| ion formed | atom | proton affinity (kJ/mol) |
| --- | --- | --- |
| C[NH+](C)c1cccc2cc[nH]c12 | N | 935.8 |

**CC(=O)NCC(=S)CF**

| ion formed | atom | proton affinity (kJ/mol) |
| --- | --- | --- |
| CC(=[OH+])NCC(=S)CF | O | 894.9 |
| CC(=O)NCC(=[SH+])CF | S | 826.0 |

**CC(=O)Nc1ncccc1C(C)(C)C**

| ion formed | atom | proton affinity (kJ/mol) |
| --- | --- | --- |
| CC(=O)Nc1[nH+]cccc1C(C)(C)C | N | 998.0 |